**Isomers (computed, isolated molecules, 298.15 K)**

**C3H5F2NOS (±0.18 kcal/mol)**

isomer	enthalpy above the lowest of these (kcal/mol)
O/N=C(/S)CC(F)F	2.6
O/N=C(\S)CC(F)F	0.0

**C6H10O3 (±0.19 kcal/mol)**

isomer	enthalpy above the lowest of these (kcal/mol)
CC[C@H]1O[C@H]1C(=O)OC	0.7
CC[C@H]1O[C@@H]1C(=O)OC	0.0

**C9H16O2S (±0.2 kcal/mol)**

isomer	enthalpy above the lowest of these (kcal/mol)
CC(C)/C=C(/C1CC1)S(C)(=O)=O	1.7
CC(C)/C=C(\C1CC1)S(C)(=O)=O	0.0

**C10H7F3N2O (±0.7 kcal/mol)**

isomer	enthalpy above the lowest of these (kcal/mol)
N#Cc1ccc([C@H]2C[N@]2OC(F)(F)F)cc1	61.3
N#C/C(Cc1ccc(C(F)(F)F)cc1)=N\O	41.9
N#Cc1ccc(C/C(=N\O)C(F)(F)F)cc1	41.1
[N-]=[N+]=CC(=O)Cc1ccc(C(F)(F)F)cc1	30.5
N#Cc1ccc(/C=N/COC(F)(F)F)cc1	14.2
N#C[C@H](NC(=O)c1ccccc1)C(F)(F)F	0.0

**C6H5NO (±0.4 kcal/mol)**

isomer	enthalpy above the lowest of these (kcal/mol)
C#CCc1ccon1	24.3
C#CC[C@H](C#N)C=O	6.1
C#CCC(=O)CC#N	0.0

**C11H13NO2S (±0.7 kcal/mol)**

isomer	enthalpy above the lowest of these (kcal/mol)
CS/C=N/OC(=O)Cc1ccc(C)cc1	0.4
CSCC(=O)O/N=C/c1ccc(C)cc1	0.0

**C17H27N2P (±0.3 kcal/mol)**

isomer	enthalpy above the lowest of these (kcal/mol)
CP(C)[C@H]1CC[C@]2(CCc3ccncc3)CCNC[C@@H]12	5.0
CP(C)[C@H]1CC[C@@]2(CCc3ccncc3)CCNC[C@H]12	3.1
CP(C)[C@H]1CC[C@@]2(CCc3ccncc3)CCNC[C@@H]12	1.5
CP(C)[C@H]1CC[C@]2(CCc3ccncc3)CCNC[C@H]12	0.0

**C14H20BrFN4O3 (±0.3 kcal/mol)**

isomer	enthalpy above the lowest of these (kcal/mol)
CC(C)(C)/C(=N\[C@]1(N)C[C@@]1(F)CCO)c1[nH]c(Br)nc1C(=O)O	9.9
CC(C)(C)/C(=N\[C@]1(N)C[C@]1(F)CCO)c1[nH]c(Br)nc1C(=O)O	9.8
CC(C)(C)/C(=N/[C@]1(N)C[C@]1(F)CCO)c1[nH]c(Br)nc1C(=O)O	0.3
CC(C)(C)/C(=N/[C@]1(N)C[C@@]1(F)CCO)c1[nH]c(Br)nc1C(=O)O	0.0